**Reaction enthalpies from bond strengths (calculated, isolated molecules, 298.15 K, bond dissociation enthalpies in kJ/mol, from a machine-learned potential, ±1.8 kJ/mol)**

CN=CCO + S → OCS + C=NC
Broken: C-C in CN=CCO 371.9, S-H in S 380.5
Formed: C-S in OCS 304.6, C-H in C=NC 405.5
ΔH = 752.4 - 710.1 = 42.3 kJ/mol